Reaction enthalpies from bond strengths, calculated (isolated molecules, 298.15 K, bond dissociation enthalpies in kJ/mol, ±2 kJ/mol)

CC(=O)N1CCN([N+](=O)[O-])CC1 + ClCl (chlorine) -> O=C(CCl)N1CCN([N+](=O)[O-])CC1 + Cl (hydrogen chloride): ΔH -104.4 kJ/mol
  broken: C-H in CC(=O)N1CCN([N+](=O)[O-])CC1 415.4, Cl-Cl in ClCl (chlorine) 242.0
  formed: C-Cl in O=C(CCl)N1CCN([N+](=O)[O-])CC1 330.7, H-Cl in Cl (hydrogen chloride) 431.1

C=CC(C)Cl + S (hydrogen sulfide) -> CS (methanethiol) + C=CCCl: ΔH 32.7 kJ/mol
  broken: C-C in C=CC(C)Cl 314.1, S-H in S (hydrogen sulfide) 380.5
  formed: C-S in CS (methanethiol) 311.1, C-H in C=CCCl 350.8

O=CC1CCC(C2CO2)C1=O + F (hydrogen fluoride) -> O=CF + O=C1CCCC1C1CO1: ΔH -4.3 kJ/mol
  broken: C-C in O=CC1CCC(C2CO2)C1=O 311.4, F-H in F (hydrogen fluoride) 570.3
  formed: C-F in O=CF 504.0, C-H in O=C1CCCC1C1CO1 382.0

COc1nc(Cl)c[nH]1 + O (water) -> COO (methyl hydroperoxide) + Clc1c[nH]cn1: ΔH 283.6 kJ/mol
  broken: O-C in COc1nc(Cl)c[nH]1 463.3, O-H in O (water) 496.4
  formed: O-O in COO (methyl hydroperoxide) 184.3, C-H in Clc1c[nH]cn1 491.8

C=CN(C)CC(N)=O + O (water) -> CO (methanol) + C=CNCC(N)=O: ΔH 40.7 kJ/mol
  broken: C-N in C=CN(C)CC(N)=O 286.4, O-H in O (water) 496.4
  formed: C-O in CO (methanol) 384.1, N-H in C=CNCC(N)=O 358.0

Sc1ccc2cccc(Cc3ccccc3)c2c1 + Cl (hydrogen chloride) -> Sc1ccc2cccc(CCl)c2c1 + c1ccccc1 (benzene): ΔH 42.0 kJ/mol
  broken: C-C in Sc1ccc2cccc(Cc3ccccc3)c2c1 377.7, Cl-H in Cl (hydrogen chloride) 431.1
  formed: C-Cl in Sc1ccc2cccc(CCl)c2c1 295.8, C-H in c1ccccc1 (benzene) 471.0

CS(=O)(=O)c1ccc2nc(C(N)=O)[nH]c2c1 + F (hydrogen fluoride) -> CS(=O)(=O)c1ccc2nc(F)[nH]c2c1 + NC=O (formamide): ΔH 93.7 kJ/mol
  broken: C-C in CS(=O)(=O)c1ccc2nc(C(N)=O)[nH]c2c1 460.0, F-H in F (hydrogen fluoride) 570.3
  formed: C-F in CS(=O)(=O)c1ccc2nc(F)[nH]c2c1 544.0, C-H in NC=O (formamide) 392.6